# Computed bond dissociation enthalpies (isolated molecules, 298.15 K, from a machine-learned potential, ±2 kJ/mol)

## CC(=O)OCOC(=O)O

| bond | radicals formed | bond dissociation enthalpy (kJ/mol) |
| --- | --- | --- |
| C-O | CC([O])=O + [CH2]OC(=O)O | 377 |
| C-O | [CH2]OC(C)=O + [O]C(=O)O | 378 |
| C-C | methyl radical, [CH3] + O=[C]OCOC(=O)O | 397 |
| C-O | acetyl radical, C[C]=O + [O]COC(=O)O | 403 |
| C-O | CC(=O)OC[O] + O=[C]O | 410 |
| C-H | [CH2]C(=O)OCOC(=O)O + hydrogen atom, [H] | 416 |
| C-H | CC(=O)O[CH]OC(=O)O + hydrogen atom, [H] | 424 |
| O-H | CC(=O)OCOC([O])=O + hydrogen atom, [H] | 463 |
| C-O | CC(=O)OCO[C]=O + hydroxyl radical, [OH] | 468 |

## CC(C)COC(=O)O

| bond | radicals formed | bond dissociation enthalpy (kJ/mol) |
| --- | --- | --- |
| C-C | methyl radical, [CH3] + C[CH]COC(=O)O | 373 |
| C-C | isopropyl radical, C[CH]C + [CH2]OC(=O)O | 374 |
| C-O | [CH2]C(C)C + [O]C(=O)O | 381 |
| C-H | C[C](C)COC(=O)O + hydrogen atom, [H] | 408 |
| C-H | CC(C)[CH]OC(=O)O + hydrogen atom, [H] | 414 |
| C-O | CC(C)C[O] + O=[C]O | 426 |
| C-H | [CH2]C(C)COC(=O)O + hydrogen atom, [H] | 426 |
| O-H | CC(C)COC([O])=O + hydrogen atom, [H] | 460 |
| C-O | CC(C)CO[C]=O + hydroxyl radical, [OH] | 467 |

## CCOC(=O)O

| bond | radicals formed | bond dissociation enthalpy (kJ/mol) |
| --- | --- | --- |
| C-O | ethyl radical, [CH2]C + [O]C(=O)O | 378 |
| C-C | methyl radical, [CH3] + [CH2]OC(=O)O | 382 |
| C-H | C[CH]OC(=O)O + hydrogen atom, [H] | 412 |
| C-O | CC[O] + O=[C]O | 427 |
| C-H | [CH2]COC(=O)O + hydrogen atom, [H] | 431 |
| O-H | CCOC([O])=O + hydrogen atom, [H] | 460 |
| C-O | CCO[C]=O + hydroxyl radical, [OH] | 467 |

## CS(=O)(=O)COC(=O)O

| bond | radicals formed | bond dissociation enthalpy (kJ/mol) |
| --- | --- | --- |
| C-S | C[S](=O)=O + [CH2]OC(=O)O | 279 |
| C-S | methyl radical, [CH3] + O=C(O)OC[S](=O)=O | 303 |
| C-O | [CH2]S(C)(=O)=O + [O]C(=O)O | 365 |
| C-H | CS(=O)(=O)[CH]OC(=O)O + hydrogen atom, [H] | 418 |
| C-O | CS(=O)(=O)C[O] + O=[C]O | 420 |
| C-H | [CH2]S(=O)(=O)COC(=O)O + hydrogen atom, [H] | 438 |
| O-H | CS(=O)(=O)COC([O])=O + hydrogen atom, [H] | 467 |
| C-O | CS(=O)(=O)CO[C]=O + hydroxyl radical, [OH] | 470 |